# Reaction enthalpies from bond strengths (calculated, gas phase, 298.15 K, bond dissociation enthalpies in kJ/mol, machine-learned potential, ±2 kJ/mol)

O=C(CCl)Nc1cccc(-c2ccccc2)c1 + Br (hydrogen bromide) -> ClCBr + O=CNc1cccc(-c2ccccc2)c1
Broken: C-C in O=C(CCl)Nc1cccc(-c2ccccc2)c1 357, Br-H in Br (hydrogen bromide) 365
Formed: C-Br in ClCBr 270, C-H in O=CNc1cccc(-c2ccccc2)c1 393
ΔH = 722 - 663 = 59 kJ/mol

O=C(CCl)Nc1cccc(Br)c1 + O (water) -> O=C(CCl)NO + Brc1ccccc1 (bromobenzene)
Broken: N-C in O=C(CCl)Nc1cccc(Br)c1 472, O-H in O (water) 496
Formed: N-O in O=C(CCl)NO 302, C-H in Brc1ccccc1 (bromobenzene) 472
ΔH = 968 - 774 = 194 kJ/mol

O=C(CCl)Nc1cccc(Cl)c1 + [H][H] (hydrogen) -> Clc1ccccc1 (chlorobenzene) + NC(=O)CCl
Broken: C-N in O=C(CCl)Nc1cccc(Cl)c1 473, H-H in [H][H] (hydrogen) 435
Formed: C-H in Clc1ccccc1 (chlorobenzene) 472, N-H in NC(=O)CCl 481
ΔH = 908 - 953 = -45 kJ/mol

O=C(CCl)Nc1cccc(O)c1 + N (ammonia) -> Nc1cccc(O)c1 + NC(=O)CCl
Broken: C-N in O=C(CCl)Nc1cccc(O)c1 477, N-H in N (ammonia) 449
Formed: C-N in Nc1cccc(O)c1 437, N-H in NC(=O)CCl 481
ΔH = 926 - 918 = 8 kJ/mol